Calculated conformers of CP(C)CC(=C=O)C(N)=O (isolated molecules, atoms numbered as in the SMILES, hydrogens last, ±0.4 kJ/mol)

conformer: shape | energy above the lowest (kJ/mol)
1: C1-P2-C4-C5 -72°; P2-C4-C5-C6 113°; C4-C5-C8-N9 7°; C5-C8-N9-H19 28° | 0.00
2: C1-P2-C4-C5 -44°; P2-C4-C5-C6 -93°; C4-C5-C8-N9 -174°; C5-C8-N9-H19 172° | 1.75
3: C1-P2-C4-C5 170°; P2-C4-C5-C6 83°; C4-C5-C8-N9 172°; C5-C8-N9-H19 -25° | 3.79
4: C1-P2-C4-C5 178°; P2-C4-C5-C6 -94°; C4-C5-C8-N9 -168°; C5-C8-N9-H19 173° | 5.92
5: C1-P2-C4-C5 -44°; P2-C4-C5-C6 -90°; C4-C5-C8-N9 3°; C5-C8-N9-H19 -171° | 8.64